# Proton affinity by substituent, calculated (gas phase, 298.15 K, machine-learned potential, ±3 kJ/mol)

| substituent | molecule | product | proton affinity (kJ/mol) |
| --- | --- | --- | --- |
| chloro | NC(Cl)C(=O)NCC(=O)O | NC(Cl)C(=[OH+])NCC(=O)O | 880 |
| formyl | NC(C=O)C(=O)NCC(=O)O | NC(C=O)C(=[OH+])NCC(=O)O | 890 |
| H | NCC(=O)NCC(=O)O | NCC(=[OH+])NCC(=O)O | 913 |
| hydroxymethyl | NC(CO)C(=O)NCC(=O)O | NC(CO)C(=[OH+])NCC(=O)O | 915 |
| amino | NC(N)C(=O)NCC(=O)O | NC(N)C(=[OH+])NCC(=O)O | 922 |
| isopropyl | CC(C)C(N)C(=O)NCC(=O)O | CC(C)C(N)C(=[OH+])NCC(=O)O | 925 |
| acetamido | CC(=O)NC(N)C(=O)NCC(=O)O | CC(=O)NC(N)C(=[OH+])NCC(=O)O | 927 |
| benzyl | NC(Cc1ccccc1)C(=O)NCC(=O)O | NC(Cc1ccccc1)C(=[OH+])NCC(=O)O | 938 |